Geometry (calculated, gas phase, Å, at the energy minimum)

31
C12H17NS
C -0.0279 0.3067 3.5624
H -2.8703 0.1660 1.0631
H -0.3980 -3.0725 -0.6831
C 1.1093 1.9551 -1.7593
C 0.6630 -1.0191 -2.1132
C 1.3704 1.3997 -3.1495
C -0.8206 -0.3685 1.4012
H -1.5847 -0.9371 -0.4827
C 0.2082 -0.3026 2.3392
H -0.8847 1.1776 -1.5491
H 0.4583 1.4229 -3.7500
H 0.7474 0.3736 4.3117
H -1.0813 -2.9599 0.9347
C 0.0629 1.1489 -0.9977
H -0.1248 1.6243 -0.0343
C -1.2896 0.8345 3.8137
H -0.2624 -1.0088 -2.6966
N -2.2913 0.7861 2.9346
H -1.5060 1.3167 4.7582
S 1.9935 -0.2927 -3.0937
H 1.1817 -0.7205 2.1177
H 0.7697 2.9897 -1.8473
H 0.6403 -2.6754 0.6874
C 0.4435 -0.3162 -0.7763
H 1.3891 -0.3536 -0.2233
H 0.9580 -2.0572 -1.9745
H 2.0459 1.9659 -1.1979
C -2.0426 0.1942 1.7635
H 2.1300 1.9792 -3.6724
C -0.3502 -2.5239 0.2553
C -0.6369 -1.0330 0.0585

Structure: C[C@@H](c1cccnc1)[C@@H]1CCCSC1

31
C12H17NS
C -0.7334 -0.9622 -1.8841
H -2.5534 0.0394 -2.4509
S -3.0357 -0.7803 0.3367
H -1.0599 -0.3098 1.5057
C 1.3012 0.5554 1.0525
C -1.2483 -0.8359 0.5709
C -3.0916 -1.6455 -1.2456
H -0.9382 -1.8762 0.7088
H 1.8786 -0.2003 -2.2530
C -0.4616 -0.2115 -0.5798
C 1.8604 1.8014 3.4237
H 2.1967 -1.1174 2.0543
H 0.4831 2.4433 0.4085
H -2.3090 -1.5177 -3.2342
C -2.2055 -0.9827 -2.2870
C 1.2426 2.5303 2.4133
H -0.8049 0.8223 -0.7008
C 0.9624 1.8981 1.2115
C 1.8987 0.4107 -1.3533
H 1.5495 1.4115 -1.6130
H 2.0922 2.2659 4.3733
H 0.9892 3.5688 2.5710
H -0.3735 -1.9921 -1.7745
H -2.7914 -2.6845 -1.0919
H 2.9343 0.4933 -1.0263
H -4.1357 -1.6416 -1.5547
C 1.0410 -0.1882 -0.2355
H 1.3579 -1.2255 -0.0813
C 1.9161 -0.0727 2.1334
N 2.1988 0.5179 3.2977
H -0.1607 -0.5141 -2.6952

Structure: C[C@@H](c1cccnc1)[C@H]1CCCSC1

40
C18H19N3
C 1.5196 0.6712 0.2624
H 1.8857 0.7557 3.5518
H -2.0585 0.1416 -2.1372
H 2.5584 0.8688 0.4527
H -1.9020 -0.9575 4.6136
C 0.4562 -0.3181 2.4000
H -0.1905 2.4139 -4.2774
C -0.7536 -0.7864 2.8450
H 1.6061 -2.1958 4.2454
H 0.7972 -2.2902 -5.0639
H -0.9950 -2.3943 4.2100
C 0.9754 -0.2464 -5.7088
C -0.1548 -0.9108 -3.7148
C -1.7544 2.2515 -2.2445
H 0.1159 -1.4041 6.1269
H 2.5466 -0.6077 2.6770
C -1.2074 0.8225 -2.2219
H -2.7767 -0.4881 0.2636
C -0.3575 0.5881 -1.0097
H 1.4717 1.2688 -1.7605
C 1.5414 -1.1390 4.5178
C -1.8564 -0.4219 0.8357
H 0.1048 0.1917 5.3916
C 0.1937 -0.8768 5.1758
H -0.4830 -1.6662 -3.0116
C 0.5594 -1.2591 -4.8470
C -0.4496 0.4329 -3.4759
C 0.5120 0.1497 1.0565
C 1.6854 -0.2825 3.2664
N 0.9611 0.9236 -0.9657
H 1.5413 -0.4824 -6.6005
H 2.3610 -0.9326 5.2068
N 0.7164 1.0422 -5.5020
C 0.0126 1.3588 -4.4060
H -2.3504 2.4268 -1.3511
H -0.9471 2.9834 -2.2496
C -0.9351 -1.3022 4.2470
N -1.8980 -0.8459 2.0691
C -0.6724 0.0972 0.2540
H -2.3798 2.4195 -3.1209

Structure: C[C@@H](c1cccnc1)c1[nH]cc2c3c(ncc12)CCCC3

23
C9H9N5
C 2.8951 1.4131 -1.1550
H 0.0485 -0.0500 2.1728
N 2.3190 1.6700 0.0148
C -1.0134 -0.9646 0.5286
N -1.6637 -3.1631 0.8170
C 0.3923 0.6389 -0.7389
H -1.5017 -0.1218 -1.3172
C 2.2564 0.7435 -2.1970
C -0.5516 -2.1002 2.5166
H -0.1521 -2.2011 3.5156
N 1.0611 1.2810 0.2182
N -1.6028 -2.0721 0.0656
H -1.8666 2.2097 -0.5036
C -1.8261 1.3771 0.1969
H 0.3897 -0.1934 -2.7283
H 3.9141 1.7611 -1.2478
H -2.8426 1.0518 0.4115
N -1.1526 -3.1940 2.0301
C 0.9597 0.3392 -1.9803
H -1.3620 1.7306 1.1147
H 2.7691 0.5530 -3.1282
C -1.0212 0.2228 -0.4019
C -0.4487 -0.9317 1.7957

Structure: C[C@@H](c1cccnn1)c1ccnnn1